**Computed enthalpies of homolysis (isolated molecules, 298.15 K, machine-learned potential, ±0.02 eV)**

C[Si](C)(C)C=CC1CC1CC(=O)O

bond: radicals formed | enthalpy of homolysis (eV)
C-O: C[Si](C)(C)C=CC1CC1C[C]=O + hydroxyl radical, [OH] | 4.753
O-H: C[Si](C)(C)C=CC1CC1CC([O])=O + hydrogen atom, [H] | 4.732
C-H: C[Si](C)(C)C=CC1[CH]C1CC(=O)O + hydrogen atom, [H] | 4.697
C-C: [CH]=C[Si](C)(C)C + O=C(O)CC1[CH]C1 | 4.675
C-H: C[Si](C)(C)C=CC1C[C]1CC(=O)O + hydrogen atom, [H] | 4.606
C-H: C[Si](C)(C)C=[C]C1CC1CC(=O)O + hydrogen atom, [H] | 4.531
C-Si: C[Si](C)C + [CH]=CC1CC1CC(=O)O | 4.476
C-H: C[Si](C)(C)[C]=CC1CC1CC(=O)O + hydrogen atom, [H] | 4.457
C-H: [CH2][Si](C)(C)C=CC1CC1CC(=O)O + hydrogen atom, [H] | 4.393
C-H: C[Si](C)(C)C=C[C]1CC1CC(=O)O + hydrogen atom, [H] | 4.127
C-C: C[Si](C)(C)C=CC1[CH]C1 + [CH2]C(=O)O | 4.098
C-Si: methyl radical, [CH3] + C[Si](C)C=CC1CC1CC(=O)O | 3.963
C-H: C[Si](C)(C)C=CC1CC1[CH]C(=O)O + hydrogen atom, [H] | 3.904
C-C: [CH2]C1CC1C=C[Si](C)(C)C + O=[C]O | 3.880

Clc1ccc(C=CC2CC2)cc1

C-C: Clc1cc[c]cc1 + [CH]=CC1CC1 | 5.057
C-H: Clc1[c]cc(C=CC2CC2)cc1 + hydrogen atom, [H] | 4.954
C-H: Clc1c[c]c(C=CC2CC2)cc1 + hydrogen atom, [H] | 4.864
C-C: [CH]=Cc1ccc(Cl)cc1 + [CH]1CC1 | 4.778
C-H: Clc1ccc(C=CC2[CH]C2)cc1 + hydrogen atom, [H] | 4.683
C-H: Clc1ccc(C=[C]C2CC2)cc1 + hydrogen atom, [H] | 4.605
C-H: Clc1ccc([C]=CC2CC2)cc1 + hydrogen atom, [H] | 4.474
C-Cl: chlorine atom, [Cl] + [c]1ccc(C=CC2CC2)cc1 | 4.221
C-H: Clc1ccc(C=C[C]2CC2)cc1 + hydrogen atom, [H] | 3.900

FC(F)(F)C=CC1CC1

C-F: fluorine atom, [F] + F[C](F)C=CC1CC1 | 5.033
C-H: FC(F)(F)[C]=CC1CC1 + hydrogen atom, [H] | 4.932
C-C: [CH]=CC(F)(F)F + [CH]1CC1 | 4.882
C-C: F[C](F)F + [CH]=CC1CC1 | 4.750
C-H: FC(F)(F)C=[C]C1CC1 + hydrogen atom, [H] | 4.714
C-H: FC(F)(F)C=CC1[CH]C1 + hydrogen atom, [H] | 4.684
C-H: FC(F)(F)C=C[C]1CC1 + hydrogen atom, [H] | 4.125